Reaction enthalpies from bond strengths, calculated (gas phase, 298.15 K, bond dissociation enthalpies in kcal/mol, machine-learned potential, ±0.5 kcal/mol)

COc1nc(C(=O)O)cs1 + OO (hydrogen peroxide) -> O=C(O)O + COc1nc(O)cs1: ΔH -68.0 kcal/mol
  broken: C-C in COc1nc(C(=O)O)cs1 108.0, O-O in OO (hydrogen peroxide) 50.1
  formed: C-O in O=C(O)O 111.2, C-O in COc1nc(O)cs1 114.9

COc1nc(C(C)C)cs1 + OO (hydrogen peroxide) -> COc1nc(C(C)O)cs1 + CO (methanol): ΔH -48.2 kcal/mol
  broken: C-C in COc1nc(C(C)C)cs1 76.2, O-O in OO (hydrogen peroxide) 50.1
  formed: C-O in COc1nc(C(C)O)cs1 82.7, C-O in CO (methanol) 91.8